Computed tautomeric equilibria (gas phase, 298.15 K, from a machine-learned potential, ±0.5 kcal/mol):

tautomer A,tautomer B,ΔH (A to B) (kcal/mol),ΔG (A to B) (kcal/mol)
CCC(Br)[N+](=O)[O-],CCC(Br)=[N+]([O-])O,13.0,12.8
CN(C)c1nc(C(F)(F)F)c[nH]1,CN(C)c1ncc(C(F)(F)F)[nH]1,1.3,1.1
CS(=O)NC(=S)Nc1cccs1,CS(=O)N=C(S)N=C1CC=CS1,13.8,14.2
CS(=O)NC(=S)Nc1cccs1,CS(=O)NC(=S)N=C1CC=CS1,9.8,10.2
CS(=O)NC(=S)Nc1cccs1,CS(=O)N=C(S)Nc1cccs1,2.9,3.3
CS(=O)NC(=S)Nc1cccs1,CS(=O)NC(S)=Nc1cccs1,7.9,7.5
C=CC(C#N)CC(C=C)OC(C)=O,C=CC(C#N)CC(C=C)OC(=C)O,25.3,26.1